Geometry, computed (isolated molecules, Å, at the energy minimum):

24
C6H14N2OS
H 1.325 4.088 0.164
H -1.952 -3.138 -0.719
H 2.780 3.358 0.866
H -1.622 -0.259 1.370
H -1.217 -1.660 -1.364
H 0.310 1.376 -2.419
H 0.964 -2.377 -0.340
C -0.658 -0.725 1.181
C -1.710 -2.102 -0.487
H -0.092 -0.782 2.110
O -1.787 1.221 -0.529
N -0.874 -2.066 0.701
H 1.189 2.652 1.211
S 2.029 2.091 -0.982
C 0.367 -2.785 0.489
H -0.177 2.846 -1.586
C 1.794 3.151 0.457
C 0.304 1.879 -1.451
H 0.968 -2.757 1.398
N 0.058 0.164 0.273
H -2.630 -1.553 -0.305
C -0.578 1.061 -0.514
H 0.146 -3.826 0.259
H 1.063 0.142 0.214
SMILES: CSCC(=O)NCN(C)C